Enthalpies of homolysis of CC#CC=CN, computed (gas phase, 298.15 K, machine-learned potential, ±0.4 kcal/mol)

bond  radicals formed     enthalpy of homolysis (kcal/mol)
N-H   CC#CC=C[NH] + [H]   85.4
C-H   [CH2]C#CC=CN + [H]  86.2
C-H   CC#C[C]=CN + [H]    105.1
C-N   [CH]=CC#CC + [NH2]  107.5
C-H   CC#CC=[C]N + [H]    110.2
C-C   [CH3] + [C]#CC=CN   111.0
C-C   [C]#CC + [CH]=CN    142.3